Proton affinities, calculated (gas phase, 298.15 K, ±0.02 eV)

C(=CC1CC1)c1ccncc1

ion formed,atom,proton affinity (eV)
C(=CC1CC1)c1cc[nH+]cc1,N,10.041

C(=CC1CC1Oc1ccccc1)C1CC1

ion formed,atom,proton affinity (eV)
C(=CC1CC1[OH+]c1ccccc1)C1CC1,O,8.485